**Calculated geometry (isolated molecules, Å, at the energy minimum)**

NC[SiH2]CS, C2H9NSSi:

Rotational constants (GHz): 3.961, 2.043, 1.466

14
NC[SiH2]CS
H 2.1964 0.7806 -0.4143
S 1.9194 -1.6012 -0.0603
H -1.5882 -1.2695 0.9006
H 2.0487 -0.1319 -1.9061
H -0.3465 1.3759 1.2047
H -1.9415 1.1672 0.5126
C -0.9713 0.6737 0.6473
H -0.3167 1.6968 -1.7888
H 1.0013 -1.4348 0.9049
Si -0.1781 0.4273 -1.0394
H -1.5171 -0.4382 2.2925
N -1.0462 -0.5832 1.4091
H -0.8937 -0.6485 -1.7583
C 1.6334 -0.0141 -0.9046

NC[SiH2]Cc1ccco1, C6H11NOSi:

Rotational constants (GHz): 2.378, 0.967, 0.790

20
NC[SiH2]Cc1ccco1
C -2.2764 -1.7102 0.7571
H 1.6296 -0.0789 1.4003
H -1.2215 -3.0036 -0.7266
N 1.9111 0.1220 -1.7181
H 1.9869 2.6482 0.3568
H 1.0755 1.9443 -2.3196
C 0.6776 0.4540 1.3705
H -0.1501 0.7486 -1.9337
H 0.5213 0.8947 2.3553
Si 0.7795 1.8387 0.0931
C -1.7144 -0.6031 1.4754
H -2.2053 0.0264 2.1964
H 2.0826 -0.1359 -2.6805
H -3.2778 -2.0955 0.8243
H -0.4196 2.6944 0.2402
H 1.6173 -0.7217 -1.2430
C -1.2864 -2.1904 -0.0285
C 0.8373 1.1243 -1.6389
O -0.1454 -1.4612 0.1459
C -0.4217 -0.4951 1.0736

N[SiH2]Cc1ccncc1, C6H10N2Si:

Rotational constants (GHz): 2.899, 0.856, 0.772

19
N[SiH2]Cc1ccncc1
N 1.9830 1.6914 -1.5166
H 3.1324 -0.0103 -1.4493
H -2.4322 -1.7158 2.0961
H -1.3118 1.8808 -0.8464
H 0.9415 -0.8109 1.9878
C 0.7517 2.1809 -1.3449
H -1.1792 -1.8433 -0.6139
H 0.1474 -1.6961 3.1388
C -1.3163 -0.8123 -0.2862
H -1.7881 0.5950 1.9723
C 2.1332 0.3812 -1.3053
H -2.2635 -0.4487 -0.6881
Si -1.4053 -0.7849 1.5890
H 1.2953 -1.5224 -0.7747
C -0.3429 1.4151 -0.9673
C 1.1020 -0.4690 -0.9266
H 0.6346 3.2427 -1.5207
N 0.1004 -1.3201 2.2068
C -0.1824 0.0467 -0.7508

Nc1ccc(C[SiH2]CF)cc1, C8H12FNSi:

Rotational constants (GHz): 1.836, 0.518, 0.453

23
Nc1ccc(C[SiH2]CF)cc1
Si -2.7568 -0.0975 0.4343
H -1.3865 1.3758 1.8167
H -2.7418 -1.5319 0.0733
C 0.5897 -1.2174 0.9081
H 4.1428 0.0219 -1.4240
H 0.1901 2.0137 0.0293
H 2.2137 -2.4766 0.2951
C 1.8156 0.7650 -0.5793
F -2.4778 2.2577 -0.8430
C -1.3101 0.3204 1.5487
H -3.4513 0.7794 -1.8234
H -1.3891 -0.2527 2.4742
C -0.0033 0.0440 0.8567
H 0.1213 -2.0035 1.4874
C 1.7747 -1.4887 0.2370
H -4.0448 0.2314 1.0805
H 2.2870 1.5460 -1.1621
C 0.6311 1.0271 0.0962
H 4.1108 -1.5387 -0.8646
N 3.5654 -0.7827 -1.2444
C -2.5910 0.8933 -1.1631
H -1.6947 0.6119 -1.7177
C 2.4051 -0.4979 -0.5158

Nc1ccc(C[SiH2]CO)cc1, C8H13NOSi:

Rotational constants (GHz): 1.845, 0.526, 0.461

24
Nc1ccc(C[SiH2]CO)cc1
H 3.1669 2.4570 -0.8817
O 1.4763 2.3271 1.8170
H 0.2742 -0.9523 -2.4217
H 3.1868 1.1189 1.7932
H -1.0558 1.3624 0.9132
Si 2.3130 1.3047 -0.5207
C -0.2912 0.3549 -0.8164
H -3.4230 -2.6489 1.0670
C 0.5944 1.4919 -1.2458
C -0.3205 -0.8476 -1.5227
H 0.6661 1.5398 -2.3339
H 2.9432 0.0631 -1.0228
N -2.6252 -2.9084 0.5105
H 0.1872 2.4447 -0.9039
H -1.1067 -2.8373 -1.6718
C -1.8537 -0.6181 0.7665
H 1.4200 2.2810 2.7724
H -2.8932 -3.5511 -0.2167
C -1.8814 -1.8143 0.0493
C 2.1871 1.1724 1.3511
H -2.4498 -0.5212 1.6651
H 1.6568 0.2526 1.6171
C -1.1019 -1.9164 -1.1026
C -1.0696 0.4452 0.3383

Nc1ccc(C[SiH2]c2ccco2)cc1, C11H13NOSi:

Rotational constants (GHz): 0.987, 0.402, 0.324

27
Nc1ccc(C[SiH2]c2ccco2)cc1
C 1.6643 2.6750 -1.8541
H -2.4234 -2.8812 1.2904
H 1.8201 2.4029 2.6854
C 0.3709 3.0737 -1.9251
H -2.0996 -3.3584 -2.2564
H -0.5017 1.7914 2.4191
H 1.3961 -0.5650 2.8398
H 2.3586 -0.2425 1.4074
C -1.4881 -2.3974 -0.5799
H -0.3272 -1.7202 -2.2544
C 0.3825 -0.9781 0.9899
C -1.6056 -2.3602 0.8090
C -0.1844 2.8249 -0.6319
H -0.7950 -1.6480 2.6530
N -2.4478 -3.0521 -1.3630
H -2.9135 -3.8063 -0.8860
H -0.1223 3.4875 -2.7864
H 1.2960 -0.4847 -0.8888
H -1.1958 3.0058 -0.3115
O 1.9557 2.1998 -0.6186
C -0.6832 -1.6595 1.5759
C 0.8073 2.2944 0.1386
C 0.4862 -1.0136 -0.4018
C 1.3491 -0.1786 1.8198
Si 0.8588 1.6310 1.8691
H 2.4719 2.6712 -2.5628
C -0.4297 -1.7116 -1.1767